## Enthalpies of isomers, calculated (isolated molecules, 298.15 K)

### C7H9BO3 (±2 kJ/mol)

| isomer | ΔH relative to the lowest isomer listed (kJ/mol) |
| --- | --- |
| OB(O)OCc1ccccc1 | 0 |
| OB(O)Cc1cccc(O)c1 | 82 |
| OB(O)[C@@H](O)c1ccccc1 | 109 |
| COc1cccc(B(O)O)c1 | 131 |
| C=C(C)c1ccc(B(O)O)o1 | 166 |
| C/C(=C\B(O)O)c1ccco1 | 186 |
| C=CCc1ccc(B(O)O)o1 | 192 |
| OB(O)C/C=C/c1ccco1 | 196 |
| O=C/C=C/C=C/C=C/B(O)O | 241 |
| CC#CCC(=O)/C=C\B(O)O | 300 |
| CC#C[C@@H](C=O)/C=C\B(O)O | 332 |
| C#C/C=C\O[C@@H](C=C)B(O)O | 414 |

### C5H8N2O3 (±0.8 kJ/mol)

| isomer | ΔH relative to the lowest isomer listed (kJ/mol) |
| --- | --- |
| CC(=O)NC/C=C/[N+](=O)[O-] | 0 |
| CC(=O)NC/C=C\[N+](=O)[O-] | 3 |

### C15H15NO2 (±1.2 kJ/mol)

| isomer | ΔH relative to the lowest isomer listed (kJ/mol) |
| --- | --- |
| C#C[C@@H](C=C)C[C@H](C=C)c1ccc([N+](=O)[O-])cc1 | 0 |
| C#C[C@@H](C=C)C[C@@H](C=C)c1ccc([N+](=O)[O-])cc1 | 4 |

### C8H14ClFO (±0.9 kJ/mol)

| isomer | ΔH relative to the lowest isomer listed (kJ/mol) |
| --- | --- |
| C[C@@H]1CC[C@](C)(Cl)O[C@]1(C)F | 0 |
| C[C@@H]1CC[C@@](C)(Cl)O[C@]1(C)F | 3 |
| C[C@@H]1CC[C@@](C)(Cl)O[C@@]1(C)F | 4 |
| C[C@@H]1CC[C@](C)(Cl)O[C@@]1(C)F | 6 |

### C8H15NO2Si (±0.9 kJ/mol)

| isomer | ΔH relative to the lowest isomer listed (kJ/mol) |
| --- | --- |
| C[Si](C)(C)C[C@@](O)(C#N)[C@H]1CO1 | 0 |
| C[Si](C)(C)C[C@@](O)(C#N)[C@@H]1CO1 | 3 |

### C9H14O3 (±0.9 kJ/mol)

| isomer | ΔH relative to the lowest isomer listed (kJ/mol) |
| --- | --- |
| CCCC(=O)/C=C/CC(=O)OC | 0 |
| CCCC(=O)/C=C\CC(=O)OC | 2 |

### C7H10O2 (±1.7 kJ/mol)

| isomer | ΔH relative to the lowest isomer listed (kJ/mol) |
| --- | --- |
| CC#CC[C@@H](O)CC=O | 0 |
| C#CC[C@@H](C=O)COC | 76 |

### C10H5ClF3N7S (±1.3 kJ/mol)

| isomer | ΔH relative to the lowest isomer listed (kJ/mol) |
| --- | --- |
| N/C(C#CC(F)(F)F)=C\c1ncnc(Sc2n[nH]c(Cl)n2)n1 | 0 |
| N/C(C#CC(F)(F)F)=C/c1ncnc(Sc2n[nH]c(Cl)n2)n1 | 29 |